Calculated geometry (isolated molecules, Å, at the energy minimum):

24
C8H12O3S
H 2.29 0.43 1.52
C -0.88 -0.26 1.24
C -2.26 -1.99 0.09
H -1.31 -0.45 2.22
O 2.33 2.23 -1.49
H 0.56 0.40 -2.34
H -0.21 -1.83 -1.79
H 3.73 1.06 0.67
H -2.67 -2.31 1.04
S 1.80 1.99 -0.18
C -0.85 -1.41 0.29
O -3.17 -1.05 -0.44
H -0.26 -2.22 0.72
H -0.36 2.19 -0.81
C 2.72 0.67 0.55
H -0.51 1.77 1.67
C 0.14 1.32 -0.38
O 1.72 3.06 0.77
C -0.45 0.97 0.95
C 0.16 0.18 -1.36
H 2.72 -0.18 -0.12
C -0.26 -1.04 -1.04
H -2.78 -0.66 -1.23
H -2.19 -2.87 -0.56
SMILES: CS(=O)(=O)[C@@H]1C=C[C@@H](CO)C=C1

22
C7H11NO2S
C -1.01 -1.46 -0.49
C -0.14 2.25 -0.55
H 0.88 1.92 -0.68
H -2.47 -0.29 0.46
H 1.64 0.22 1.85
H 0.87 -0.68 -2.25
O -2.03 2.27 1.24
H -1.72 -1.95 -1.15
C 0.42 -1.88 -0.66
C 0.94 -0.26 1.19
H 2.38 -1.46 0.27
S -0.64 1.94 1.12
H -0.22 3.32 -0.68
O 0.32 2.56 1.99
C 1.33 -1.19 0.31
N 0.80 -1.67 -2.06
C -0.49 0.16 1.32
H -0.83 0.06 2.35
H 0.49 -2.96 -0.49
H -0.82 1.73 -1.22
H 1.72 -2.06 -2.24
C -1.42 -0.55 0.39
SMILES: CS(=O)(=O)[C@@H]1C=C[C@H](N)C=C1